Computed geometry (isolated molecules, Å, at the energy minimum)

O=C(C/N=N/[C@@H]1C[C@H]2CCCC[C@@H]21)Nc1cccc(C(=O)CO)n1, C17H22N4O3

46
O=C(C/N=N/[C@@H]1C[C@H]2CCCC[C@@H]21)Nc1cccc(C(=O)CO)n1 C17H22N4O3
N 2.223 -0.027 0.534
O 2.909 -0.134 3.982
H 0.908 1.331 -3.809
H -0.467 -0.402 0.302
N -0.401 -0.303 -3.562
C -3.202 0.934 -2.026
H -1.132 -2.035 0.246
H -4.227 0.581 -2.140
C 2.679 -0.440 -0.645
C 2.930 -0.344 1.624
N -0.900 0.265 -2.576
H 1.143 -0.037 -4.935
C 3.861 -1.177 -0.795
H 0.345 0.418 2.369
C -1.394 -0.980 0.343
H -3.286 -1.092 -0.620
O 2.988 -0.905 -3.519
H -3.180 0.763 2.811
H 1.321 1.874 2.312
H 5.488 -2.060 0.271
C -2.120 -0.733 1.680
H -1.830 1.548 -0.501
H -2.486 -1.058 -2.921
H 1.380 0.922 4.787
C -2.648 0.702 1.861
C -3.546 1.196 0.712
C 1.121 0.973 2.900
C -2.365 -0.504 -0.710
C 2.038 -0.321 -3.042
N 1.862 -0.066 -1.711
O 0.710 1.292 4.198
H -3.811 2.243 0.867
C 4.108 -1.075 1.594
H 4.624 -1.295 2.515
H -2.965 -1.426 1.738
C 4.573 -1.490 0.351
H -1.796 1.384 1.943
C 2.376 0.135 2.924
H -4.475 0.619 0.681
C 0.921 0.245 -3.912
C -2.214 -0.258 -2.233
H 1.012 0.413 -1.445
H -3.043 1.818 -2.639
H 4.186 -1.479 -1.775
H -1.466 -0.977 2.519
C -2.752 0.962 -0.549

Rotational constants (GHz): 0.256, 0.206, 0.122

O=C(C/N=N/[C@@H]1C[C@H]2CCCC[C@H]21)Nc1cccc(C(=O)CO)n1, C17H22N4O3

46
O=C(C/N=N/[C@@H]1C[C@H]2CCCC[C@H]21)Nc1cccc(C(=O)CO)n1 C17H22N4O3
C -0.103 -0.363 3.324
C 2.348 -4.178 1.917
H -0.156 5.244 -2.512
H -1.610 4.920 -4.546
H -2.975 2.643 -0.769
H -1.650 1.485 -3.236
C 1.915 -4.678 -0.578
C 0.061 2.607 -1.307
C -2.726 3.261 -3.714
H -3.330 1.406 -2.753
C -1.058 3.672 -1.358
H 2.905 -6.187 -1.183
O 3.375 -5.969 0.760
C 2.665 -3.658 4.212
C -2.465 2.069 -2.799
C -1.060 0.614 2.663
H -3.548 3.865 -3.316
O 2.286 -5.567 -1.592
H -0.848 1.619 3.025
H -0.649 3.497 -4.195
C 2.953 -4.479 3.129
C -1.470 4.118 -3.821
H 3.109 -3.849 5.178
H -1.869 5.453 -2.203
H -3.036 2.910 -4.699
C -0.987 1.593 -0.786
H 0.407 2.317 -2.298
H -0.942 0.557 -1.126
H 1.551 -1.923 4.867
H 2.165 -3.648 -0.845
H 0.918 2.797 -0.664
N 0.371 -1.333 2.491
N -1.014 0.538 1.203
C 2.615 -5.022 0.715
N 1.512 -3.150 1.739
C 1.803 -2.585 4.056
H -2.067 0.330 2.977
H -1.105 4.158 -0.384
N -1.028 1.655 0.666
H 0.836 -4.704 -0.404
C -1.109 4.711 -2.463
H 3.616 -5.327 3.198
C -2.086 2.509 -1.385
O 0.166 -0.260 4.504
H 0.064 -1.293 1.529
C 1.250 -2.374 2.787

Rotational constants (GHz): 0.346, 0.090, 0.074

O=C(C/N=N\[C@@H]1C[C@@H]2CCCC[C@@H]21)Nc1cccc(C(=O)CO)n1, C17H22N4O3

46
O=C(C/N=N\[C@@H]1C[C@@H]2CCCC[C@@H]21)Nc1cccc(C(=O)CO)n1 C17H22N4O3
H 0.084 -1.594 0.878
O 2.437 -4.062 5.506
C -2.700 -3.194 1.780
H -1.372 4.430 -1.344
C -3.062 -4.043 2.814
C 0.247 3.006 -1.185
O -0.025 -4.971 5.584
C 1.135 0.985 -2.564
C -2.127 -4.398 3.778
N -0.473 -3.052 2.672
H 1.906 -4.642 6.066
C 0.217 2.243 -2.498
N -0.884 -1.870 0.773
H 2.780 1.403 -4.040
H -0.328 2.495 -0.410
H 0.063 5.055 -0.565
C -1.381 -2.724 1.756
H 1.476 -2.524 4.519
C 1.171 2.920 -3.525
N 0.690 -0.327 -0.676
H 2.238 4.470 -2.467
H 1.835 4.893 -4.120
H -0.810 2.091 -2.834
H -3.390 -2.893 1.011
C -0.671 -0.496 -1.210
H -0.649 -0.961 -2.198
H -4.072 -4.423 2.862
C 1.460 4.386 -3.231
C 0.204 -4.220 4.657
H 0.779 2.807 -4.536
O -2.692 -1.585 -0.608
H 1.960 -3.872 3.508
C 0.173 5.040 -2.732
H -0.600 4.885 -3.489
C -0.848 -3.873 3.657
C 2.232 1.841 -3.210
H -2.357 -5.057 4.602
N 1.523 0.347 -1.303
H 2.938 2.180 -2.452
H 0.733 0.235 -3.249
H 0.295 6.118 -2.632
H 1.276 3.042 -0.822
C -0.282 4.432 -1.391
C -1.530 -1.374 -0.316
H -1.174 0.465 -1.315
C 1.577 -3.612 4.498

Rotational constants (GHz): 0.473, 0.081, 0.075